# Reaction enthalpies from bond strengths (computed, gas phase, 298.15 K, bond dissociation enthalpies in kJ/mol, machine-learned potential, ±2 kJ/mol)

CN(CN)C(=O)CO + [H][H] -> CN + CNC(=O)CO: ΔH -40.2 kJ/mol
  broken: C-N in CN(CN)C(=O)CO 363.1, H-H in [H][H] 435.4
  formed: C-H in CN 387.8, N-H in CNC(=O)CO 450.9

CN(CO)C(=O)CC#N + ClCl -> Cl + CN(C(=O)CC#N)C(O)Cl: ΔH -127.4 kJ/mol
  broken: H-C in CN(CO)C(=O)CC#N 402.2, Cl-Cl in ClCl 242.0
  formed: H-Cl in Cl 431.1, C-Cl in CN(C(=O)CC#N)C(O)Cl 340.5

CN(CS)C(=O)CC#N + C -> CCS + CNC(=O)CC#N: ΔH -13.9 kJ/mol
  broken: C-N in CN(CS)C(=O)CC#N 357.4, C-H in C 438.0
  formed: C-C in CCS 350.0, N-H in CNC(=O)CC#N 459.3